Reaction thermochemistry, calculated (isolated molecules, 298.15 K, from a machine-learned potential, ±2 kJ/mol)

| reaction | ΔH (kJ/mol) |
| --- | --- |
| chlorocyclopentane (ClC1CCCC1) + hydrogen bromide (Br) → bromocyclopentane (BrC1CCCC1) + hydrogen chloride (Cl) | -8 |